Calculated enthalpies of isomers (isolated molecules, 298.15 K, ±0.2 kcal/mol)

**C9H14O2**

| isomer | ΔH relative to the lowest isomer listed (kcal/mol) |
| --- | --- |
| C=C[C@H]1CC[C@@H](CCO)C1=O | 1.0 |
| C=C[C@H]1CC[C@H](CCO)C1=O | 0.0 |

**C6H6N8O2**

| isomer | ΔH relative to the lowest isomer listed (kcal/mol) |
| --- | --- |
| O=C(Nc1cn[nH]n1)c1cn(/C=N\O)nn1 | 0.0 |
| O=C(Nc1cn[nH]n1)c1cn(/C=N/O)nn1 | 0.2 |

**C12H14O2S**

| isomer | ΔH relative to the lowest isomer listed (kcal/mol) |
| --- | --- |
| O=C1OC[C@H](C2CCC2)[C@H]1c1cccs1 | 0.0 |
| O=C1OC[C@H](C2CCC2)[C@@H]1c1cccs1 | 0.0 |

**C8H13Br**

| isomer | ΔH relative to the lowest isomer listed (kcal/mol) |
| --- | --- |
| C=C[C@H](C)C[C@@H](Br)C=C | 0.2 |
| C=C[C@H](Br)C[C@H](C)C=C | 0.0 |